Deprotonation enthalpies of COC(O)(CSC)c1ccc(C)cc1 (computed, isolated molecules, 298.15 K, from a machine-learned potential, ±2 kJ/mol):

| ion formed | atom | deprotonation enthalpy (kJ/mol) |
| --- | --- | --- |
| COC([O-])(CSC)c1ccc(C)cc1 | O | 1493 |